**Effects of one substituent (calculated, gas phase, 298.15 K, machine-learned potential, ±0.5 kcal/mol)**

Bond dissociation enthalpy:

{"substituent": "trifluoromethyl", "molecule": "C=CCNC(=O)NCC(F)(F)F", "product": "C=CCN[C]=O + [NH]CC(F)(F)F", "bond_dissociation_enthalpy_kcal_per_mol": 95.0}
{"substituent": "methoxy", "molecule": "C=CCNC(=O)NCOC", "product": "C=CCN[C]=O + COC[NH]", "bond_dissociation_enthalpy_kcal_per_mol": 95.4}
{"substituent": "amino", "molecule": "C=CCNC(=O)NCN", "product": "C=CCN[C]=O + [NH]CN", "bond_dissociation_enthalpy_kcal_per_mol": 94.3}
{"substituent": "carboxy", "molecule": "C=CCNC(=O)NCC(=O)O", "product": "C=CCN[C]=O + [NH]CC(=O)O", "bond_dissociation_enthalpy_kcal_per_mol": 94.2}
{"substituent": "methoxycarbonyl", "molecule": "C=CCNC(=O)NCC(=O)OC", "product": "C=CCN[C]=O + COC(=O)C[NH]", "bond_dissociation_enthalpy_kcal_per_mol": 94.1}
{"substituent": "formyl", "molecule": "C=CCNC(=O)NCC=O", "product": "C=CCN[C]=O + [NH]CC=O", "bond_dissociation_enthalpy_kcal_per_mol": 95.1}
{"substituent": "hydroxy", "molecule": "C=CCNC(=O)NCO", "product": "C=CCN[C]=O + [NH]CO", "bond_dissociation_enthalpy_kcal_per_mol": 96.3}
{"substituent": "hydroxymethyl", "molecule": "C=CCNC(=O)NCCO", "product": "C=CCN[C]=O + [NH]CCO", "bond_dissociation_enthalpy_kcal_per_mol": 94.4}
{"substituent": "acetamido", "molecule": "C=CCNC(=O)NCNC(C)=O", "product": "C=CCN[C]=O + CC(=O)NC[NH]", "bond_dissociation_enthalpy_kcal_per_mol": 97.5}
{"substituent": "benzyl", "molecule": "C=CCNC(=O)NCCc1ccccc1", "product": "C=CCN[C]=O + [NH]CCc1ccccc1", "bond_dissociation_enthalpy_kcal_per_mol": 95.5}
{"substituent": "carbamoyl", "molecule": "C=CCNC(=O)NCC(N)=O", "product": "C=CCN[C]=O + [NH]CC(N)=O", "bond_dissociation_enthalpy_kcal_per_mol": 94.2}
{"substituent": "fluoro", "molecule": "C=CCNC(=O)NCF", "product": "C=CCN[C]=O + [NH]CF", "bond_dissociation_enthalpy_kcal_per_mol": 94.1}

{"substituent": "vinyl", "molecule": "C=Cc1ccncc1C=C", "product": "C=Cc1[c]nccc1C=C + [H]", "bond_dissociation_enthalpy_kcal_per_mol": 106.5}
{"substituent": "methyl", "molecule": "C=Cc1cnccc1C", "product": "C=Cc1[c]nccc1C + [H]", "bond_dissociation_enthalpy_kcal_per_mol": 106.2}
{"substituent": "ethynyl", "molecule": "C#Cc1ccncc1C=C", "product": "C#Cc1ccn[c]c1C=C + [H]", "bond_dissociation_enthalpy_kcal_per_mol": 106.1}
{"substituent": "methoxy", "molecule": "C=Cc1cnccc1OC", "product": "C=Cc1[c]nccc1OC + [H]", "bond_dissociation_enthalpy_kcal_per_mol": 106.6}
{"substituent": "acetamido", "molecule": "C=Cc1cnccc1NC(C)=O", "product": "C=Cc1[c]nccc1NC(C)=O + [H]", "bond_dissociation_enthalpy_kcal_per_mol": 107.1}
{"substituent": "methylthio", "molecule": "C=Cc1cnccc1SC", "product": "C=Cc1[c]nccc1SC + [H]", "bond_dissociation_enthalpy_kcal_per_mol": 106.6}
{"substituent": "fluoro", "molecule": "C=Cc1cnccc1F", "product": "C=Cc1[c]nccc1F + [H]", "bond_dissociation_enthalpy_kcal_per_mol": 106.5}
{"substituent": "H", "molecule": "C=Cc1cccnc1", "product": "C=Cc1[c]nccc1 + [H]", "bond_dissociation_enthalpy_kcal_per_mol": 106.3}
{"substituent": "carboxy", "molecule": "C=Cc1cnccc1C(=O)O", "product": "C=Cc1[c]nccc1C(=O)O + [H]", "bond_dissociation_enthalpy_kcal_per_mol": 106.6}
{"substituent": "cyano", "molecule": "C=Cc1cnccc1C#N", "product": "C=Cc1[c]nccc1C#N + [H]", "bond_dissociation_enthalpy_kcal_per_mol": 106.4}
{"substituent": "chloro", "molecule": "C=Cc1cnccc1Cl", "product": "C=Cc1[c]nccc1Cl + [H]", "bond_dissociation_enthalpy_kcal_per_mol": 106.2}
{"substituent": "aminomethyl", "molecule": "C=Cc1cnccc1CN", "product": "C=Cc1[c]nccc1CN + [H]", "bond_dissociation_enthalpy_kcal_per_mol": 106.5}

Proton affinity:

{"substituent": "hydroxymethyl", "molecule": "OCCSSCOc1ccccc1", "product": "OCC[SH+]SCOc1ccccc1", "proton_affinity_kcal_per_mol": 200.7}
{"substituent": "2-thienyl", "molecule": "c1ccc(OCSSCc2cccs2)cc1", "product": "c1ccc(OCS[SH+]Cc2cccs2)cc1", "proton_affinity_kcal_per_mol": 198.5}
{"substituent": "H", "molecule": "CSSCOc1ccccc1", "product": "C[SH+]SCOc1ccccc1", "proton_affinity_kcal_per_mol": 194.9}
{"substituent": "allyl", "molecule": "C=CCCSSCOc1ccccc1", "product": "C=CCC[SH+]SCOc1ccccc1", "proton_affinity_kcal_per_mol": 197.8}
{"substituent": "trimethylsilyl", "molecule": "C[Si](C)(C)CSSCOc1ccccc1", "product": "C[Si](C)(C)C[SH+]SCOc1ccccc1", "proton_affinity_kcal_per_mol": 203.7}
{"substituent": "4-chlorophenyl", "molecule": "Clc1ccc(CSSCOc2ccccc2)cc1", "product": "Clc1ccc(C[SH+]SCOc2ccccc2)cc1", "proton_affinity_kcal_per_mol": 195.8}